Calculated conformers (gas phase, atoms numbered as in the SMILES, hydrogens last, ±0.004 eV)

O=C(C[C@@H](O)CCl)C[C@H]1CO1

conformer	shape	ΔE (eV)
1	O1-C2-C3-C4 18°; C2-C3-C4-O5 -62°; C3-C4-O5-H15 55°; C3-C4-C6-Cl7 59°; O1-C2-C8-C9 -110°; hydrogen bond O5-H···O1 2.05 Å	0.000
2	O1-C2-C3-C4 18°; C2-C3-C4-O5 -61°; C3-C4-O5-H15 55°; C3-C4-C6-Cl7 60°; O1-C2-C8-C9 9°; hydrogen bond O5-H···O1 2.03 Å	0.008
3	O1-C2-C3-C4 18°; C2-C3-C4-O5 -62°; C3-C4-O5-H15 54°; C3-C4-C6-Cl7 59°; O1-C2-C8-C9 142°; hydrogen bond O5-H···O1 2.04 Å	0.029
4	O1-C2-C3-C4 -1°; C2-C3-C4-O5 163°; C3-C4-O5-H15 75°; C3-C4-C6-Cl7 -67°; O1-C2-C8-C9 83°	0.043
5	O1-C2-C3-C4 -7°; C2-C3-C4-O5 168°; C3-C4-O5-H15 73°; C3-C4-C6-Cl7 -63°; O1-C2-C8-C9 -30°	0.049

O=C(C[C@@H](O)CCl)C[N+](=O)[O-]

conformer	shape	ΔE (eV)
1	O1-C2-C3-C4 -4°; C2-C3-C4-O5 63°; C3-C4-O5-H15 -68°; C3-C4-C6-Cl7 64°; O1-C2-C8-N9 -176°; hydrogen bond O5-H···O1 2.16 Å	0.000
2	O1-C2-C3-C4 76°; C2-C3-C4-O5 60°; C3-C4-O5-H15 177°; C3-C4-C6-Cl7 -178°; O1-C2-C8-N9 132°	0.013
3	O1-C2-C3-C4 14°; C2-C3-C4-O5 -61°; C3-C4-O5-H15 58°; C3-C4-C6-Cl7 58°; O1-C2-C8-N9 166°; hydrogen bond O5-H···O1 2.10 Å	0.023
4	O1-C2-C3-C4 -84°; C2-C3-C4-O5 -52°; C3-C4-O5-H15 176°; C3-C4-C6-Cl7 -179°; O1-C2-C8-N9 -101°	0.054
5	O1-C2-C3-C4 -8°; C2-C3-C4-O5 61°; C3-C4-O5-H15 -66°; C3-C4-C6-Cl7 63°; O1-C2-C8-N9 93°; hydrogen bond O5-H···O1 2.12 Å	0.074

O=C(C[C@@H](O)Cl)CC(F)(F)F

conformer	shape	ΔE (eV)
1	O1-C2-C3-C4 41°; C2-C3-C4-O5 -60°; C3-C4-O5-H15 45°; O1-C2-C7-C8 119°; C2-C7-C8-F9 67°; hydrogen bond O5-H···O1 1.95 Å	0.000
2	O1-C2-C3-C4 50°; C2-C3-C4-O5 -61°; C3-C4-O5-H15 42°; O1-C2-C7-C8 7°; C2-C7-C8-F9 60°; hydrogen bond O5-H···O1 1.96 Å	0.023
3	O1-C2-C3-C4 15°; C2-C3-C4-O5 -54°; C3-C4-O5-H15 54°; O1-C2-C7-C8 -143°; C2-C7-C8-F9 50°; hydrogen bond O5-H···O1 1.97 Å	0.051
4	O1-C2-C3-C4 73°; C2-C3-C4-O5 63°; C3-C4-O5-H15 -176°; O1-C2-C7-C8 105°; C2-C7-C8-F9 -178°	0.089
5	O1-C2-C3-C4 -31°; C2-C3-C4-O5 172°; C3-C4-O5-H15 -178°; O1-C2-C7-C8 -115°; C2-C7-C8-F9 176°	0.093

O=C(C[C@@H]1CO1)C[C@@H](O)Cl

conformer	shape	ΔE (eV)
1	O1-C2-C3-C4 2°; C2-C3-C4-C5 -94°; O1-C2-C7-C8 48°; C2-C7-C8-O9 -61°; C7-C8-O9-H19 42°; hydrogen bond O9-H···O1 1.93 Å	0.000
2	O1-C2-C3-C4 120°; C2-C3-C4-C5 147°; O1-C2-C7-C8 45°; C2-C7-C8-O9 -60°; C7-C8-O9-H19 42°; hydrogen bond O9-H···O1 1.92 Å	0.001
3	O1-C2-C3-C4 -103°; C2-C3-C4-C5 17°; O1-C2-C7-C8 16°; C2-C7-C8-O9 -54°; C7-C8-O9-H19 51°; hydrogen bond O9-H···O1 1.94 Å	0.009
4	O1-C2-C3-C4 -92°; C2-C3-C4-C5 -92°; O1-C2-C7-C8 37°; C2-C7-C8-O9 -58°; C7-C8-O9-H19 44°; hydrogen bond O9-H···O1 1.91 Å	0.030